Conformers, computed (gas phase, atoms numbered as in the SMILES, hydrogens last, machine-learned potential, ±0.1 kcal/mol)

CN[C@H](C)[C@@]1(C(F)(F)F)CCN[C@]1(OC)N(C)CCCO

conformer: shape | energy above the lowest (kcal/mol)
1: C1-N2-C3-C4 -71°; N2-C3-C5-C6 -160°; C3-C5-C6-F7 53°; N12-C13-O14-C15 -55°; N12-C13-N16-C17 -43°; hydrogen bond N2-H···O14 2.14 Å | 0.00
2: C1-N2-C3-C4 -77°; N2-C3-C5-C6 44°; C3-C5-C6-F7 45°; N12-C13-O14-C15 -58°; N12-C13-N16-C17 178° | 2.33
3: C1-N2-C3-C4 -61°; N2-C3-C5-C6 -32°; C3-C5-C6-F7 -170°; N12-C13-O14-C15 -57°; N12-C13-N16-C17 173°; hydrogen bond N12-H···O21 2.14 Å | 2.79
4: C1-N2-C3-C4 -96°; N2-C3-C5-C6 177°; C3-C5-C6-F7 45°; N12-C13-O14-C15 -55°; N12-C13-N16-C17 -38°; hydrogen bond N2-H···O14 1.93 Å | 6.26
5: C1-N2-C3-C4 28°; N2-C3-C5-C6 -169°; C3-C5-C6-F7 47°; N12-C13-O14-C15 24°; N12-C13-N16-C17 179°; hydrogen bond O21-H···N16 1.97 Å | 6.89

CN[C@H](C)[C@@]1(C(F)(F)F)CCN[C@@]1(OC)N(C)CCCO

1: C1-N2-C3-C4 -78°; N2-C3-C5-C6 178°; C3-C5-C6-F7 -77°; N12-C13-O14-C15 45°; N12-C13-N16-C17 -20° | 0.00
2: C1-N2-C3-C4 -62°; N2-C3-C5-C6 46°; C3-C5-C6-F7 -77°; N12-C13-O14-C15 58°; N12-C13-N16-C17 43° | 1.98
3: C1-N2-C3-C4 -93°; N2-C3-C5-C6 177°; C3-C5-C6-F7 161°; N12-C13-O14-C15 55°; N12-C13-N16-C17 -155°; hydrogen bond N2-H···N12 2.20 Å | 2.07
4: C1-N2-C3-C4 -62°; N2-C3-C5-C6 46°; C3-C5-C6-F7 -77°; N12-C13-O14-C15 59°; N12-C13-N16-C17 43° | 2.09
5: C1-N2-C3-C4 -58°; N2-C3-C5-C6 -167°; C3-C5-C6-F7 159°; N12-C13-O14-C15 55°; N12-C13-N16-C17 -7°; hydrogen bond N2-H···N12 2.26 Å | 2.91

CO[C@H]1C[C@H](C)CO1

conformer: shape; energy above the lowest (kcal/mol)
1: C1-O2-C3-C4 -179°; 0.00
2: C1-O2-C3-C4 -58°; 3.10
3: C1-O2-C3-C4 86°; 3.28

O/C(=C/c1ccncc1)Cc1ccc(Cl)cc1

conformer: shape | energy above the lowest (kcal/mol)
1: H18-O1-C2-C3 3°; C2-C3-C4-C5 -145°; O1-C2-C10-C11 83°; C2-C10-C11-C12 -39° | 0.00
2: H18-O1-C2-C3 160°; C2-C3-C4-C5 -41°; O1-C2-C10-C11 49°; C2-C10-C11-C12 -112° | 0.53
3: H18-O1-C2-C3 0°; C2-C3-C4-C5 -132°; O1-C2-C10-C11 -69°; C2-C10-C11-C12 -91° | 0.76
4: H18-O1-C2-C3 -1°; C2-C3-C4-C5 -130°; O1-C2-C10-C11 -72°; C2-C10-C11-C12 -80° | 0.77
5: H18-O1-C2-C3 0°; C2-C3-C4-C5 -130°; O1-C2-C10-C11 -74°; C2-C10-C11-C12 -84° | 0.77

C=C[C@H](OC/C=C/CC(=O)O)C1CC1

1: C1-C2-C3-O4 -123°; C2-C3-O4-C5 64°; C3-O4-C5-C6 65°; O4-C5-C6-C7 -116°; C6-C7-C8-C9 -118° | 0.00
2: C1-C2-C3-O4 -121°; C2-C3-O4-C5 159°; C3-O4-C5-C6 -76°; O4-C5-C6-C7 -8°; C6-C7-C8-C9 -119° | 1.55
3: C1-C2-C3-O4 -122°; C2-C3-O4-C5 72°; C3-O4-C5-C6 -179°; O4-C5-C6-C7 0°; C6-C7-C8-C9 -117° | 1.75
4: C1-C2-C3-O4 -121°; C2-C3-O4-C5 74°; C3-O4-C5-C6 -180°; O4-C5-C6-C7 2°; C6-C7-C8-C9 120° | 1.77
5: C1-C2-C3-O4 -120°; C2-C3-O4-C5 74°; C3-O4-C5-C6 81°; O4-C5-C6-C7 6°; C6-C7-C8-C9 117° | 1.82

O=[N+]([O-])c1ccc(CO)nc1

1: O1-N2-C4-C5 180°; C6-C7-C8-O9 -179°; C7-C8-O9-H16 -1°; hydrogen bond O9-H···N10 2.00 Å | 0.00
2: O1-N2-C4-C5 1°; C6-C7-C8-O9 0°; C7-C8-O9-H16 -179° | 0.93